# Isomers (computed, isolated molecules, 298.15 K, ±0.8 kJ/mol)

## C5H9NOS

| isomer | enthalpy above the lowest of these (kJ/mol) |
| --- | --- |
| O/N=C(/S)CC1CC1 | 14 |
| O/N=C(\S)CC1CC1 | 0 |

## C5H6F3N

| isomer | enthalpy above the lowest of these (kJ/mol) |
| --- | --- |
| FC/N=C\C=C/C(F)F | 37 |
| FC/N=C/C=C/C(F)F | 0 |
| FC/N=C\C=C\C(F)F | 19 |
| FC/N=C/C=C\C(F)F | 14 |

## C15H25NO3

| isomer | enthalpy above the lowest of these (kJ/mol) |
| --- | --- |
| C(=C/[C@]12NCCC[C@H]1COCO2)/[C@@H]1CCCCCO1 | 25 |
| C(=C/[C@]12NCCC[C@H]1COCO2)/[C@H]1CCCCCO1 | 0 |
| C(=C/[C@]12NCCC[C@@H]1COCO2)/[C@@H]1CCCCCO1 | 6 |
| C(=C/[C@]12NCCC[C@@H]1COCO2)/[C@H]1CCCCCO1 | 11 |